Reaction enthalpies from bond strengths (calculated, gas phase, 298.15 K, bond dissociation enthalpies in kcal/mol, ±0.5 kcal/mol)

COC(=O)c1c[nH]c(CO)n1 + water (O) -> COC(=O)O + OCc1ncc[nH]1
Broken: C-C in COC(=O)c1c[nH]c(CO)n1 112.4, O-H in water (O) 118.6
Formed: C-O in COC(=O)O 111.9, C-H in OCc1ncc[nH]1 117.6
ΔH = 231.0 - 229.5 = 1.5 kcal/mol